**Electron affinities of radicals, computed (isolated molecules, 298.15 K, ±2 kJ/mol)**

| radical | anion | electron affinity (kJ/mol) |
| --- | --- | --- |
| O=C([CH]Br)NC[N+](=O)[O-] | O=C([CH-]Br)NC[N+](=O)[O-] | 232 |
| O=C(CBr)[N]C[N+](=O)[O-] | O=C(CBr)[N-]C[N+](=O)[O-] | 372 |
| O=C([CH]Br)NC[SiH3] | O=C([CH-]Br)NC[SiH3] | 188 |
| O=C([CH]Br)NCc1ccccc1 | O=C([CH-]Br)NCc1ccccc1 | 191 |
| O=C(CBr)[N]Cc1ccccc1 | O=C(CBr)[N-]Cc1ccccc1 | 311 |